Calculated electron affinities of radicals (gas phase, 298.15 K, ±0.02 eV)

| radical | anion | electron affinity (eV) |
| --- | --- | --- |
| C=CC(=O)[CH]C1CO1 | C=CC(=O)[CH-]C1CO1 | 2.237 |